Effects of one substituent (calculated, gas phase, 298.15 K, from a machine-learned potential, ±0.5 kcal/mol)

Bond dissociation enthalpy

| substituent | molecule | product | bond dissociation enthalpy (kcal/mol) |
| --- | --- | --- | --- |
| amino | Nc1cccc2cc(-c3ccccc3)[nH]c12 | Nc1cccc2c1[N]C(c1ccccc1)=C2 + [H] | 84.8 |
| hydroxy | Oc1cccc2cc(-c3ccccc3)[nH]c12 | Oc1cccc2c1[N]C(c1ccccc1)=C2 + [H] | 86.6 |
| dimethylamino | CN(C)c1cccc2cc(-c3ccccc3)[nH]c12 | CN(C)c1cccc2c1[N]C(c1ccccc1)=C2 + [H] | 87.3 |
| isopropyl | CC(C)c1cccc2cc(-c3ccccc3)[nH]c12 | CC(C)c1cccc2c1[N]C(c1ccccc1)=C2 + [H] | 88.9 |
| cyclopropyl | c1ccc(-c2cc3cccc(C4CC4)c3[nH]2)cc1 | C1=C(c2ccccc2)[N]c2c1cccc2C1CC1 + [H] | 89.4 |
| ethyl | CCc1cccc2cc(-c3ccccc3)[nH]c12 | CCc1cccc2c1[N]C(c1ccccc1)=C2 + [H] | 89.5 |
| vinyl | C=Cc1cccc2cc(-c3ccccc3)[nH]c12 | C=Cc1cccc2c1[N]C(c1ccccc1)=C2 + [H] | 89.5 |
| methoxy | COc1cccc2cc(-c3ccccc3)[nH]c12 | COc1cccc2c1[N]C(c1ccccc1)=C2 + [H] | 89.6 |
| methyl | Cc1cccc2cc(-c3ccccc3)[nH]c12 | Cc1cccc2c1[N]C(c1ccccc1)=C2 + [H] | 90.1 |
| H | c1ccc(-c2cc3ccccc3[nH]2)cc1 | C1=C(c2ccccc2)[N]c2ccccc21 + [H] | 90.3 |
| methylthio | CSc1cccc2cc(-c3ccccc3)[nH]c12 | CSc1cccc2c1[N]C(c1ccccc1)=C2 + [H] | 90.9 |
| carbamoyl | NC(=O)c1cccc2cc(-c3ccccc3)[nH]c12 | NC(=O)c1cccc2c1[N]C(c1ccccc1)=C2 + [H] | 91.1 |
| mercapto | Sc1cccc2cc(-c3ccccc3)[nH]c12 | Sc1cccc2c1[N]C(c1ccccc1)=C2 + [H] | 91.3 |
| fluoro | Fc1cccc2cc(-c3ccccc3)[nH]c12 | Fc1cccc2c1[N]C(c1ccccc1)=C2 + [H] | 91.7 |
| aminomethyl | NCc1cccc2cc(-c3ccccc3)[nH]c12 | NCc1cccc2c1[N]C(c1ccccc1)=C2 + [H] | 92.4 |
| hydroxymethyl | OCc1cccc2cc(-c3ccccc3)[nH]c12 | OCc1cccc2c1[N]C(c1ccccc1)=C2 + [H] | 92.6 |
| chloro | Clc1cccc2cc(-c3ccccc3)[nH]c12 | Clc1cccc2c1[N]C(c1ccccc1)=C2 + [H] | 92.8 |
| bromo | Brc1cccc2cc(-c3ccccc3)[nH]c12 | Brc1cccc2c1[N]C(c1ccccc1)=C2 + [H] | 92.9 |
| ethynyl | C#Cc1cccc2cc(-c3ccccc3)[nH]c12 | C#Cc1cccc2c1[N]C(c1ccccc1)=C2 + [H] | 93.2 |
| cyano | N#Cc1cccc2cc(-c3ccccc3)[nH]c12 | N#Cc1cccc2c1[N]C(c1ccccc1)=C2 + [H] | 93.9 |
| formyl | O=Cc1cccc2cc(-c3ccccc3)[nH]c12 | O=Cc1cccc2c1[N]C(c1ccccc1)=C2 + [H] | 96.2 |
| acetyl | CC(=O)c1cccc2cc(-c3ccccc3)[nH]c12 | CC(=O)c1cccc2c1[N]C(c1ccccc1)=C2 + [H] | 96.3 |
| carboxy | O=C(O)c1cccc2cc(-c3ccccc3)[nH]c12 | O=C(O)c1cccc2c1[N]C(c1ccccc1)=C2 + [H] | 99.1 |
| nitro | O=[N+]([O-])c1cccc2cc(-c3ccccc3)[nH]c12 | O=[N+]([O-])c1cccc2c1[N]C(c1ccccc1)=C2 + [H] | 99.8 |

| substituent | molecule | product | bond dissociation enthalpy (kcal/mol) |
| --- | --- | --- | --- |
| acetoxy | CC(=O)OCC(=O)N(C)CF | CC(=O)OCC(=O)N(C)[CH]F + [H] | 98.2 |
| vinyl | C=CCC(=O)N(C)CF | C=CCC(=O)N(C)[CH]F + [H] | 98.2 |
| aminomethyl | CN(CF)C(=O)CCN | CN([CH]F)C(=O)CCN + [H] | 98.3 |
| isopropyl | CC(C)CC(=O)N(C)CF | CC(C)CC(=O)N(C)[CH]F + [H] | 98.4 |
| benzyl | CN(CF)C(=O)CCc1ccccc1 | CN([CH]F)C(=O)CCc1ccccc1 + [H] | 98.4 |
| 4-methylphenyl | Cc1ccc(CC(=O)N(C)CF)cc1 | Cc1ccc(CC(=O)N(C)[CH]F)cc1 + [H] | 98.5 |
| acetyl | CC(=O)CC(=O)N(C)CF | CC(=O)CC(=O)N(C)[CH]F + [H] | 98.5 |
| methyl | CCC(=O)N(C)CF | CCC(=O)N(C)[CH]F + [H] | 98.5 |
| phenyl | CN(CF)C(=O)Cc1ccccc1 | CN([CH]F)C(=O)Cc1ccccc1 + [H] | 98.5 |
| H | CC(=O)N(C)CF | CC(=O)N(C)[CH]F + [H] | 98.6 |
| mercapto | CN(CF)C(=O)CS | CN([CH]F)C(=O)CS + [H] | 98.6 |
| methylthio | CSCC(=O)N(C)CF | CSCC(=O)N(C)[CH]F + [H] | 98.6 |
| cyclopropyl | CN(CF)C(=O)CC1CC1 | CN([CH]F)C(=O)CC1CC1 + [H] | 98.7 |
| dimethylamino | CN(C)CC(=O)N(C)CF | CN(C)CC(=O)N(C)[CH]F + [H] | 98.7 |
| ethyl | CCCC(=O)N(C)CF | CCCC(=O)N(C)[CH]F + [H] | 98.8 |
| ethynyl | C#CCC(=O)N(C)CF | C#CCC(=O)N(C)[CH]F + [H] | 98.8 |
| propynyl | CC#CCC(=O)N(C)CF | CC#CCC(=O)N(C)[CH]F + [H] | 98.9 |
| trifluoromethyl | CN(CF)C(=O)CC(F)(F)F | CN([CH]F)C(=O)CC(F)(F)F + [H] | 98.9 |
| nitro | CN(CF)C(=O)C[N+](=O)[O-] | CN([CH]F)C(=O)C[N+](=O)[O-] + [H] | 99.0 |
| hydroxy | CN(CF)C(=O)CO | CN([CH]F)C(=O)CO + [H] | 99.0 |
| hydroxymethyl | CN(CF)C(=O)CCO | CN([CH]F)C(=O)CCO + [H] | 99.0 |
| tert-butyl | CN(CF)C(=O)CC(C)(C)C | CN([CH]F)C(=O)CC(C)(C)C + [H] | 99.2 |
| carboxy | CN(CF)C(=O)CC(=O)O | CN([CH]F)C(=O)CC(=O)O + [H] | 99.3 |
| acetamido | CC(=O)NCC(=O)N(C)CF | CC(=O)NCC(=O)N(C)[CH]F + [H] | 99.3 |
| 2-furyl | CN(CF)C(=O)Cc1ccco1 | CN([CH]F)C(=O)Cc1ccco1 + [H] | 99.4 |
| formyl | CN(CF)C(=O)CC=O | CN([CH]F)C(=O)CC=O + [H] | 99.4 |
| bromo | CN(CF)C(=O)CBr | CN([CH]F)C(=O)CBr + [H] | 99.4 |
| amino | CN(CF)C(=O)CN | CN([CH]F)C(=O)CN + [H] | 99.4 |
| cyano | CN(CF)C(=O)CC#N | CN([CH]F)C(=O)CC#N + [H] | 99.4 |
| methylsulfonyl | CN(CF)C(=O)CS(C)(=O)=O | CN([CH]F)C(=O)CS(C)(=O)=O + [H] | 99.5 |
| carbamoyl | CN(CF)C(=O)CC(N)=O | CN([CH]F)C(=O)CC(N)=O + [H] | 99.6 |
| methoxycarbonyl | COC(=O)CC(=O)N(C)CF | COC(=O)CC(=O)N(C)[CH]F + [H] | 99.6 |
| fluoro | CN(CF)C(=O)CF | CN([CH]F)C(=O)CF + [H] | 99.6 |
| chloro | CN(CF)C(=O)CCl | CN([CH]F)C(=O)CCl + [H] | 99.9 |

Proton affinity

| substituent | molecule | product | proton affinity (kcal/mol) |
| --- | --- | --- | --- |
| nitro | CSc1ncc([N+](=O)[O-])cn1 | CSc1ncc([N+](=O)[O-])c[nH+]1 | 205.8 |
| cyano | CSc1ncc(C#N)cn1 | CSc1ncc(C#N)c[nH+]1 | 206.3 |
| trifluoromethyl | CSc1ncc(C(F)(F)F)cn1 | CSc1ncc(C(F)(F)F)c[nH+]1 | 210.2 |
| methylsulfonyl | CSc1ncc(S(C)(=O)=O)cn1 | CSc1ncc(S(C)(=O)=O)c[nH+]1 | 211.3 |
| fluoro | CSc1ncc(F)cn1 | CSc1ncc(F)c[nH+]1 | 212.2 |
| formyl | CSc1ncc(C=O)cn1 | CSc1ncc(C=O)c[nH+]1 | 212.8 |
| chloro | CSc1ncc(Cl)cn1 | CSc1ncc(Cl)c[nH+]1 | 213.3 |
| bromo | CSc1ncc(Br)cn1 | CSc1ncc(Br)c[nH+]1 | 213.9 |
| carboxy | CSc1ncc(C(=O)O)cn1 | CSc1ncc(C(=O)O)c[nH+]1 | 214.5 |
| acetyl | CSc1ncc(C(C)=O)cn1 | CSc1ncc(C(C)=O)c[nH+]1 | 216.1 |
| ethynyl | C#Cc1cnc(SC)nc1 | C#Cc1cnc(SC)[nH+]c1 | 216.5 |
| carbamoyl | CSc1ncc(C(N)=O)cn1 | CSc1ncc(C(N)=O)c[nH+]1 | 216.6 |
| methoxycarbonyl | COC(=O)c1cnc(SC)nc1 | COC(=O)c1cnc(SC)[nH+]c1 | 217.0 |
| mercapto | CSc1ncc(S)cn1 | CSc1ncc(S)c[nH+]1 | 217.0 |
| hydroxy | CSc1ncc(O)cn1 | CSc1ncc(O)c[nH+]1 | 218.3 |
| H | CSc1ncccn1 | CSc1nccc[nH+]1 | 218.4 |
| acetoxy | CSc1ncc(OC(C)=O)cn1 | CSc1ncc(OC(C)=O)c[nH+]1 | 219.7 |
| vinyl | C=Cc1cnc(SC)nc1 | C=Cc1cnc(SC)[nH+]c1 | 220.3 |
| methylthio | CSc1cnc(SC)nc1 | CSc1cnc(SC)[nH+]c1 | 221.0 |
| methoxy | COc1cnc(SC)nc1 | COc1cnc(SC)[nH+]c1 | 221.1 |
| methyl | CSc1ncc(C)cn1 | CSc1ncc(C)c[nH+]1 | 221.4 |
| phenyl | CSc1ncc(-c2ccccc2)cn1 | CSc1ncc(-c2ccccc2)c[nH+]1 | 222.2 |
| ethyl | CCc1cnc(SC)nc1 | CCc1cnc(SC)[nH+]c1 | 222.2 |
| hydroxymethyl | CSc1ncc(CO)cn1 | CSc1ncc(CO)c[nH+]1 | 222.9 |
| amino | CSc1ncc(N)cn1 | CSc1ncc(N)c[nH+]1 | 223.0 |
| cyclopropyl | CSc1ncc(C2CC2)cn1 | CSc1ncc(C2CC2)c[nH+]1 | 223.0 |
| isopropyl | CSc1ncc(C(C)C)cn1 | CSc1ncc(C(C)C)c[nH+]1 | 223.1 |
| acetamido | CSc1ncc(NC(C)=O)cn1 | CSc1ncc(NC(C)=O)c[nH+]1 | 223.4 |
| tert-butyl | CSc1ncc(C(C)(C)C)cn1 | CSc1ncc(C(C)(C)C)c[nH+]1 | 224.2 |
| aminomethyl | CSc1ncc(CN)cn1 | CSc1ncc(CN)c[nH+]1 | 224.4 |
| benzyl | CSc1ncc(Cc2ccccc2)cn1 | CSc1ncc(Cc2ccccc2)c[nH+]1 | 224.5 |
| dimethylamino | CSc1ncc(N(C)C)cn1 | CSc1ncc(N(C)C)c[nH+]1 | 227.3 |